# Computed geometry (isolated molecules, Å, at the energy minimum)

## COC(=O)C[C@@H](C)[C@H]1CC[C@@H]2SCC[C@@H](B(O)O)C[C@H]2C1, C15H27BO4S

48
COC(=O)C[C@@H](C)[C@H]1CC[C@@H]2SCC[C@@H](B(O)O)C[C@H]2C1
H -1.072 -0.323 1.726
C -1.764 0.020 -0.297
C -2.472 -2.387 -0.741
H -4.127 -0.108 1.263
C -1.626 -2.377 -1.982
C 3.054 0.253 0.979
H -0.298 -1.347 0.519
H -1.398 3.448 0.055
C 0.519 0.626 0.633
S 1.329 3.315 0.939
C -1.604 -1.978 -4.283
C -3.713 -1.071 0.969
H 4.382 -2.368 2.619
C 0.019 2.049 0.873
H -4.544 -1.769 0.863
H -2.699 1.535 0.921
H -0.625 2.420 -1.139
H 3.256 3.498 -0.335
H 4.537 1.591 0.196
C -2.233 1.453 -0.065
H 3.808 2.147 1.704
C -0.670 -0.338 0.707
C 1.641 0.193 1.588
O 3.700 -1.915 2.118
H -3.615 -0.626 -1.117
C -1.062 2.429 -0.135
H -1.883 -2.842 0.053
H -3.350 -3.008 -0.920
O -2.356 -2.061 -3.068
H 2.984 -0.246 0.002
C 2.685 2.618 -0.035
O 5.277 -0.207 2.276
H 1.604 0.797 2.500
H -0.848 -1.201 -4.206
B 4.058 -0.634 1.824
H -0.416 2.083 1.878
C -2.933 -0.977 -0.338
H -3.081 -1.431 1.782
C 3.590 1.666 0.744
H -1.117 -2.927 -4.492
O -0.440 -2.588 -2.027
H -1.298 0.003 -1.291
H 5.462 0.704 2.051
H 2.302 2.163 -0.948
H 1.457 -0.839 1.889
H 0.898 0.572 -0.394
H -2.324 -1.737 -5.056
H -2.995 1.723 -0.801

Rotational constants (GHz): 0.360, 0.159, 0.136

## O=C(OC1CNC1)[C@@H]1CCC[C@@H]1C#Cc1cccnn1, C15H17N3O2

37
O=C(OC1CNC1)[C@@H]1CCC[C@@H]1C#Cc1cccnn1
C -0.933 -1.733 1.694
C -3.000 -0.800 0.846
H 2.559 4.924 -2.269
H -3.759 -0.021 0.894
H -3.898 -1.825 2.513
H 3.070 -0.073 0.159
H -2.027 -3.180 2.901
O 1.133 -1.606 0.570
C 0.626 4.711 -1.316
H -2.778 -1.010 -0.200
H 0.866 -0.149 -1.589
C -0.970 0.685 0.902
C 0.396 2.554 -0.364
H 3.060 0.489 -2.097
C 1.945 -1.752 -0.601
C 1.891 4.282 -1.712
N 2.973 -0.510 -1.957
H -1.149 4.055 -0.279
N 1.627 2.203 -0.765
C -2.047 -2.784 1.888
C -3.386 -2.079 1.583
C -0.153 3.817 -0.620
O -0.586 -2.492 -0.571
H -1.884 -3.612 1.202
C 1.559 -0.951 -1.847
H 1.185 -1.513 -2.699
C -0.135 -2.003 0.437
H -4.056 -2.707 1.001
C -1.705 -0.389 1.557
H -1.959 -0.063 2.570
N 2.371 3.070 -1.444
H 0.279 5.705 -1.557
H 4.155 -1.402 -0.360
C 3.209 -0.897 -0.543
C -0.347 1.550 0.334
H 2.106 -2.810 -0.791
H -0.238 -1.683 2.528

Rotational constants (GHz): 0.529, 0.244, 0.180

## O=C(OC1CNC1)[C@@H]1CCC[C@H]1C#Cc1cccnn1, C15H17N3O2

37
O=C(OC1CNC1)[C@@H]1CCC[C@H]1C#Cc1cccnn1
H -2.197 -2.103 2.688
C 2.166 2.265 0.218
N -1.693 -2.733 4.708
C -0.999 0.290 -4.896
H 0.396 -2.561 5.301
H 0.314 -1.618 -7.328
C 0.773 2.800 -0.093
C -2.038 -1.705 3.694
H -0.534 -0.343 4.534
H 0.416 3.408 0.739
H 2.687 0.493 1.424
H 0.718 3.393 -1.003
C 0.170 -1.133 -6.372
H 1.714 1.711 2.245
C -0.305 0.235 2.001
H -1.116 1.723 0.128
H 0.148 -3.185 3.645
C -0.090 1.524 -0.177
H -2.036 -3.661 4.504
H -1.625 -0.071 -6.922
H 0.805 -0.409 0.320
O -1.238 0.903 2.374
C -0.609 -1.172 3.836
H -1.795 0.966 -4.621
H -2.853 -1.041 3.967
C 0.573 0.531 0.817
C -0.088 0.972 -1.530
H 2.855 3.035 0.558
H 2.590 1.795 -0.671
N 1.088 -1.422 -5.454
C -0.904 -0.276 -6.145
O 0.113 -0.869 2.646
C 1.884 1.214 1.288
C -0.250 -2.533 4.426
C -0.008 -0.045 -3.964
C -0.036 0.501 -2.642
N 1.004 -0.879 -4.244

Rotational constants (GHz): 0.562, 0.132, 0.118

## COCOC(=O)[C@@]1(C(C)C)CCOCCC[C@@H]1[C@H](O)C(=O)OC, C16H28O7

51
COCOC(=O)[C@@]1(C(C)C)CCOCCC[C@@H]1[C@H](O)C(=O)OC
H 2.883 -1.050 2.920
H 1.832 3.304 -0.573
O 2.436 0.025 1.206
H 2.300 -1.093 -1.016
C -1.709 1.165 0.174
C 1.235 1.282 -0.949
H -5.238 -0.785 0.511
H -1.623 1.967 -0.559
H 2.297 1.038 -1.026
C 1.156 2.572 -0.130
H -1.053 0.935 1.975
C 1.104 -0.096 1.146
H -2.375 0.122 -1.925
H 0.898 0.718 -3.041
C 0.597 0.013 -0.293
O 0.440 -0.327 2.132
O -1.277 1.683 1.408
H 0.159 3.002 -0.117
H 5.679 1.718 2.153
C -1.107 -3.074 -1.456
H -0.416 -3.056 -2.305
H -2.719 -2.167 -2.502
H 0.897 -1.240 -2.040
H -2.842 -2.055 -0.752
C -3.201 0.855 0.257
O -4.048 1.316 -0.467
C 4.602 1.592 2.126
H 1.365 -2.618 0.646
C -0.958 -0.093 -0.296
C -2.145 -1.974 -1.591
O -0.390 -2.966 -0.235
H -0.316 1.821 -2.388
O -3.460 -0.007 1.248
H 4.227 1.850 1.136
C -1.572 -0.560 -1.641
H -0.851 -0.496 -2.453
H 1.457 2.426 0.907
C 0.741 1.560 -2.368
H 1.294 2.407 -2.773
H 2.469 0.677 3.160
H -1.187 -0.861 0.442
C 1.217 -1.224 -1.001
H -1.601 -4.047 -1.456
H -4.888 -1.017 2.248
C 0.963 -2.588 -0.367
H -5.413 0.576 1.631
C -4.845 -0.325 1.415
H 4.139 2.246 2.869
C 3.001 -0.042 2.533
O 4.341 0.231 2.434
H 1.505 -3.338 -0.957

Rotational constants (GHz): 0.374, 0.185, 0.167

## COCOC(=O)[C@@]1(C(C)C)CCOCCC[C@H]1[C@@H](O)C(=O)OC, C16H28O7

51
COCOC(=O)[C@@]1(C(C)C)CCOCCC[C@H]1[C@@H](O)C(=O)OC
C 0.042 2.507 4.219
C -1.499 -0.770 -2.993
H -0.819 -1.578 -3.253
H -2.470 -1.001 -3.433
H -2.364 -1.206 0.897
O 0.542 -0.054 3.924
H -0.851 2.066 4.653
H 4.053 2.049 -2.575
C -0.988 -2.303 2.120
C 0.077 1.172 -1.275
H -1.797 -2.711 2.732
H 1.308 1.888 0.857
C 0.543 0.624 2.929
C 0.545 -2.700 -0.889
H 4.268 2.742 -0.951
H -0.156 -2.123 2.801
H -0.096 3.569 4.052
H -1.959 -1.557 -1.073
H -1.133 0.143 -3.464
O 0.294 1.943 2.927
H 1.330 -3.257 -1.405
H -0.423 -4.313 1.663
H -2.964 0.597 -0.174
C -1.499 -0.991 1.525
H -1.897 -0.411 2.363
C -1.659 -0.590 -1.483
H -0.410 -3.032 -1.306
C 1.519 2.441 -2.626
H -1.378 -3.543 0.395
H -3.725 -0.022 -1.636
C -0.320 -0.224 -0.766
H -1.037 0.942 0.835
H 0.998 -1.118 -2.204
O 2.402 2.946 -1.697
C 3.595 2.180 -1.591
C 0.791 -1.225 -1.141
H 1.300 -0.830 1.588
H 2.003 2.255 -3.586
H 3.395 1.208 -1.143
C -2.802 0.393 -1.230
O 0.629 -3.049 0.478
H 1.714 -0.944 -0.635
O 1.684 1.001 0.842
C -0.585 -3.373 1.132
C 0.792 0.128 1.513
C -0.549 -0.031 0.772
H 0.697 3.143 -2.707
O 1.021 1.152 -2.241
H -2.616 1.347 -1.721
H 0.886 2.325 4.879
O -0.433 2.198 -0.898

Rotational constants (GHz): 0.291, 0.248, 0.181

## COCOC(=O)[C@@]1(C(C)C)CCOCCC[C@H]1[C@H](O)C(=O)OC, C16H28O7

51
COCOC(=O)[C@@]1(C(C)C)CCOCCC[C@H]1[C@H](O)C(=O)OC
C -0.763 1.284 -0.058
C 0.914 -2.280 0.153
H -3.783 1.184 -2.727
O -0.961 1.720 1.266
H 0.344 1.228 3.705
C 1.441 3.406 2.983
H 1.383 3.259 1.905
H -3.197 2.851 -2.868
H 2.032 4.288 3.206
H 4.136 0.219 -0.292
C -2.702 -1.593 -0.551
H -1.524 -1.876 -2.352
O -2.985 2.125 -0.388
C 1.999 -0.011 -0.410
H -3.445 -2.183 -0.012
C -1.975 1.681 -0.878
H -2.623 1.608 -4.018
H 1.008 0.304 -2.349
H 0.430 3.528 3.375
C 3.380 -0.490 0.044
H -1.374 -1.784 1.106
O 1.513 0.713 2.102
O -1.037 -3.328 -0.974
C -1.742 -0.987 0.468
C 1.943 -0.072 -1.936
H 2.098 -1.087 -2.302
H 0.442 -2.319 -1.991
O 0.447 -1.160 2.684
H 3.458 -0.566 1.127
H 2.748 0.540 -2.343
H 3.630 -1.458 -0.390
C -2.933 1.805 -2.999
C 1.408 1.131 3.477
H -1.881 2.012 1.314
C -1.999 -2.480 -1.572
C -0.557 -0.239 -0.171
H -3.253 -0.817 -1.093
C 0.323 -2.936 -1.098
H 1.931 1.038 -0.125
H 0.448 -2.756 1.014
C 0.835 -0.742 0.320
H -0.558 -0.438 -1.241
C 0.910 -0.448 1.825
H 0.875 -3.861 -1.269
H 1.878 0.388 4.114
H -2.287 -0.316 1.131
O 2.091 2.313 3.614
O -1.800 1.474 -2.183
H -2.730 -3.122 -2.066
H 0.097 1.809 -0.480
H 1.967 -2.561 0.201

Rotational constants (GHz): 0.320, 0.224, 0.175